A distorted molecule: computed positions (Å), displacements from the relaxed shape (Å), forces (eV/Å, ±0.009) and work on the way back, half of force times distance (eV); atoms in the order of the SMILES, hydrogens last

NC/N=C/C=C\C(=O)O

atom x y z dx dy dz Fx Fy Fz work
N1 -0.522 3.326 1.326 -0.008 0.041 -0.009 1.204 -1.467 0.374 0.037
C2 0.324 2.481 0.446 0.015 -0.024 0.003 -0.972 1.223 -0.219 0.022
N3 -0.443 1.465 -0.309 0.008 -0.033 -0.015 0.060 2.320 0.499 0.042
C4 -0.038 0.287 -0.188 0.001 -0.006 0.008 1.148 -1.306 0.389 -0.006
C5 -0.756 -0.735 -0.923 0.016 0.013 -0.012 -0.989 1.783 -0.080 -0.004
C6 -0.484 -2.006 -0.942 0.004 0.053 0.011 -0.222 -3.889 -0.867 0.108
C7 0.639 -2.693 -0.241 -0.005 0.012 0.018 -1.335 0.756 -1.210 0.003
O8 1.436 -2.165 0.459 -0.016 0.016 -0.010 1.431 0.605 1.359 0.013
O9 0.660 -3.982 -0.543 -0.018 0.043 -0.003 0.698 -1.406 0.435 0.037
H10 -1.276 3.703 0.815 -0.009 -0.013 -0.001 -0.759 0.574 -0.951 0.000
H11 -0.973 2.713 1.989 -0.031 0.030 -0.037 0.031 -0.083 0.329 0.008
H12 0.761 3.204 -0.253 0.012 0.029 0.042 -0.014 -0.480 -0.166 0.011
H13 1.130 2.053 1.032 0.011 0.004 0.013 0.062 -0.222 0.213 -0.001
H14 0.848 -0.011 0.412 0.018 -0.021 0.018 -0.570 0.207 -0.318 0.010
H15 -1.628 -0.363 -1.467 0.002 0.024 -0.004 0.333 -0.098 0.099 0.001
H16 -1.102 -2.737 -1.537 0.009 -0.013 -0.004 0.593 1.085 0.651 0.006
H17 1.406 -4.379 -0.033 -0.027 0.004 0.023 -0.699 0.397 -0.539 -0.004

Sum of the work: 0.282 eV. Energy above the relaxed shape: 0.280 eV